# Calculated proton affinities of Clc1ccc(-c2cc(Cl)on2)cc1 (gas phase, 298.15 K, ±0.6 kcal/mol)

| ion formed | atom | proton affinity (kcal/mol) |
| --- | --- | --- |
| Clc1ccc(-c2cc(Cl)o[nH+]2)cc1 | N | 206.1 |